Computed reaction enthalpies from bond strengths (gas phase, 298.15 K, bond dissociation enthalpies in kcal/mol, ±0.5 kcal/mol)

CC(=O)OC1OCOO1 + hydrogen ([H][H]) → acetaldehyde (CC=O) + OC1OCOO1: ΔH 3.3 kcal/mol
  broken: C-O in CC(=O)OC1OCOO1 101.6, H-H in hydrogen ([H][H]) 104.1
  formed: C-H in acetaldehyde (CC=O) 89.1, O-H in OC1OCOO1 113.3